Conformers (calculated, gas phase, atoms numbered as in the SMILES, hydrogens last, ±0.004 eV)

C=C[C@H]1CCSC1:

conformer	shape	relative energy (eV)
1	C1-C2-C3-C4 121°	0.000
2	C1-C2-C3-C4 -110°	0.026
3	C1-C2-C3-C4 115°	0.028
4	C1-C2-C3-C4 1°	0.032
5	C1-C2-C3-C4 -125°	0.038

CC[C@H]1C(=O)N[C@H]1CO:

conformer	shape	relative energy (eV)
1	C1-C2-C3-C4 73°; N6-C7-C8-O9 -70°; C7-C8-O9-H20 174°	0.000
2	C1-C2-C3-C4 74°; N6-C7-C8-O9 43°; C7-C8-O9-H20 -44°	0.009
3	C1-C2-C3-C4 75°; N6-C7-C8-O9 -65°; C7-C8-O9-H20 -70°	0.021
4	C1-C2-C3-C4 177°; N6-C7-C8-O9 45°; C7-C8-O9-H20 -45°	0.025
5	C1-C2-C3-C4 75°; N6-C7-C8-O9 178°; C7-C8-O9-H20 179°	0.030

CC[C@H]1C(=O)N[C@@H]1CO:

conformer	shape	relative energy (eV)
1	C1-C2-C3-C4 74°; N6-C7-C8-O9 -52°; C7-C8-O9-H20 51°	0.000
2	C1-C2-C3-C4 -46°; N6-C7-C8-O9 -53°; C7-C8-O9-H20 51°	0.018
3	C1-C2-C3-C4 -172°; N6-C7-C8-O9 68°; C7-C8-O9-H20 -177°	0.020
4	C1-C2-C3-C4 -172°; N6-C7-C8-O9 65°; C7-C8-O9-H20 -75°	0.032